Distorted molecules: computed forces (eV/Å, ±0.009) and positions (Å); atoms in the order of the SMILES, hydrogens last

C/C(S)=N\O

Energy above the relaxed shape: 6.123 eV

atom Fx Fy Fz x y z
C1 -1.600 19.144 -3.852 1.247 -0.535 0.005
C2 -5.442 -10.281 2.827 0.060 0.387 -0.126
S3 -1.040 11.517 -3.420 0.289 1.787 -0.605
N4 0.348 -1.114 0.340 -1.212 0.078 0.122
O5 6.724 1.348 -1.258 -1.290 -1.302 0.474
H6 1.752 -12.508 -11.187 1.364 -1.154 -0.560
H7 -0.269 -3.122 1.086 1.982 0.417 -0.308
H8 1.508 -3.129 14.558 1.292 -0.677 0.855
H9 3.445 -1.173 -0.078 -1.286 2.280 -0.555
H10 -5.425 -0.683 0.982 -2.072 -1.652 0.674

C=C(/C=C/[N+](=O)[O-])c1ccc(C(F)(F)F)cc1

Energy above the relaxed shape: 1.825 eV

atom Fx Fy Fz x y z
C1 -0.337 -0.081 -0.319 -1.690 -1.601 -2.031
C2 0.477 -2.211 -3.449 -0.670 -0.833 -1.622
C3 0.055 0.151 -0.253 0.341 -0.398 -2.577
C4 -0.029 -0.054 -0.014 1.381 0.370 -2.246
N5 -0.004 0.001 -0.002 2.349 0.764 -3.254
O6 -0.012 -0.016 -0.013 2.199 0.387 -4.407
O7 0.010 0.011 0.011 3.272 1.466 -2.858
C8 -4.888 9.557 3.172 -0.424 -0.645 -0.289
C9 2.857 -4.251 1.122 0.181 -1.183 0.704
C10 -0.489 1.325 1.026 0.306 -0.785 2.029
C11 0.820 -1.207 0.328 -0.285 0.401 2.449
C12 0.037 -0.059 0.037 -0.196 0.808 3.890
F13 0.009 -0.007 -0.021 -0.219 2.137 4.035
F14 -0.006 0.019 -0.014 -1.224 0.322 4.601
F15 -0.016 0.007 -0.001 0.922 0.359 4.469
C16 -0.409 -0.176 -1.730 -1.002 1.187 1.554
C17 1.492 -2.529 -0.243 -1.125 0.783 0.232
H18 -0.152 0.219 -0.064 -1.776 -1.905 -3.064
H19 0.133 -0.114 0.018 -2.452 -1.932 -1.339
H20 -0.046 0.052 -0.044 0.243 -0.712 -3.607
H21 -0.001 0.004 0.026 1.615 0.761 -1.271
H22 0.511 -0.520 0.693 0.640 -2.104 0.370
H23 -0.005 -0.023 -0.077 0.864 -1.388 2.729
H24 -0.045 0.046 -0.041 -1.455 2.109 1.888
H25 0.038 -0.146 -0.146 -1.678 1.393 -0.470